# Vibrations (calculated, gas phase, harmonic)

## O=c1ccn(-c2ccc(F)cc2)cc1, C11H8FNO

Frequencies (harmonic, cm-1): 48, 67, 83, 154, 215, 272, 349, 396, 418, 430, 436, 464, 492, 522, 543, 642, 650, 679, 722, 731, 803, 821, 827, 843, 855, 862, 956, 972, 972, 978, 1019, 1028, 1035, 1100, 1116, 1175, 1205, 1264, 1269, 1306, 1320, 1329, 1371, 1444, 1446, 1495, 1554, 1594, 1648, 1661, 1668, 1711, 3199, 3200, 3209, 3209, 3221, 3221, 3225, 3227
Zero-point energy: 103.9 kcal/mol
Entropy at 298.15 K (vibrations below 60 cm^-1 counted as 60): 425.5 J/(mol K)
Rotational constants (GHz): 2.873, 0.306, 0.285

## O=c1ccn(-c2ccccc2)cc1, C11H9NO

Frequencies (harmonic, cm-1): 55, 70, 110, 164, 290, 298, 394, 414, 423, 453, 490, 537, 562, 623, 650, 708, 723, 732, 776, 803, 824, 850, 859, 927, 971, 975, 988, 1008, 1016, 1019, 1029, 1056, 1098, 1107, 1176, 1197, 1207, 1265, 1313, 1323, 1352, 1376, 1446, 1472, 1508, 1536, 1594, 1641, 1650, 1668, 1711, 3188, 3193, 3201, 3207, 3210, 3211, 3216, 3226, 3228
Zero-point energy: 109.1 kcal/mol
Entropy at 298.15 K (vibrations below 60 cm^-1 counted as 60): 407.6 J/(mol K)
Rotational constants (GHz): 2.882, 0.419, 0.380

## O=c1ccn(-c2cccs2)cc1, C9H7NOS

Frequencies (harmonic, cm-1): 40, 55, 115, 156, 292, 316, 366, 416, 454, 473, 523, 572, 578, 648, 680, 704, 721, 759, 801, 819, 840, 859, 865, 917, 968, 974, 976, 1018, 1064, 1096, 1105, 1203, 1251, 1266, 1298, 1366, 1399, 1441, 1484, 1491, 1588, 1601, 1669, 1711, 3208, 3212, 3220, 3226, 3228, 3233, 3258
Zero-point energy: 88.0 kcal/mol
Entropy at 298.15 K (vibrations below 60 cm^-1 counted as 60): 411.2 J/(mol K)
Rotational constants (GHz): 2.791, 0.445, 0.402

## O=c1ccn(B(O)O)cc1, C5H6BNO3

Frequencies (harmonic, cm-1): 35, 76, 198, 201, 337, 381, 420, 430, 454, 485, 500, 534, 645, 661, 698, 742, 798, 822, 862, 958, 974, 993, 1014, 1024, 1106, 1122, 1214, 1272, 1362, 1412, 1442, 1460, 1502, 1614, 1676, 1719, 3194, 3217, 3223, 3241, 3881, 3919
Zero-point energy: 74.1 kcal/mol
Entropy at 298.15 K (vibrations below 60 cm^-1 counted as 60): 386.2 J/(mol K)
Rotational constants (GHz): 3.705, 0.804, 0.660

## O=c1ccn(Br)cc1, C5H4BrNO

Frequencies (harmonic, cm-1): 40, 147, 232, 304, 415, 428, 461, 610, 637, 685, 788, 816, 849, 959, 966, 1016, 1076, 1088, 1201, 1260, 1362, 1430, 1477, 1578, 1648, 1708, 3214, 3215, 3230, 3233
Zero-point energy: 51.6 kcal/mol
Entropy at 298.15 K (vibrations below 60 cm^-1 counted as 60): 353.9 J/(mol K)
Rotational constants (GHz): 5.727, 0.679, 0.607

## O=c1ccn(CCO)cc1, C7H9NO2

Frequencies (harmonic, cm-1): 56, 58, 125, 174, 277, 316, 370, 422, 439, 462, 470, 542, 651, 722, 746, 804, 825, 857, 885, 955, 966, 972, 1023, 1057, 1095, 1130, 1207, 1215, 1252, 1259, 1276, 1390, 1396, 1406, 1421, 1444, 1491, 1504, 1516, 1589, 1667, 1710, 3027, 3063, 3108, 3127, 3194, 3206, 3222, 3224, 3830
Zero-point energy: 97.4 kcal/mol
Entropy at 298.15 K (vibrations below 60 cm^-1 counted as 60): 397.0 J/(mol K)
Rotational constants (GHz): 3.116, 0.797, 0.734